Calculated effects of one substituent (gas phase, 298.15 K, ±0.5 kcal/mol)

Bond dissociation enthalpy

| substituent | molecule | product | bond dissociation enthalpy (kcal/mol) |
| --- | --- | --- | --- |
| H | CSC(=O)CCC#N | C[S] + N#CCC[C]=O | 75.8 |
| methylthio | CSCSC(=O)CCC#N | CSC[S] + N#CCC[C]=O | 75.9 |
| fluoromethyl | N#CCCC(=O)SCCF | N#CCC[C]=O + FCC[S] | 76.1 |
| carbamoyl | N#CCCC(=O)SCC(N)=O | N#CCC[C]=O + NC(=O)C[S] | 76.4 |
| carboxy | N#CCCC(=O)SCC(=O)O | N#CCC[C]=O + O=C(O)C[S] | 76.7 |
| acetyl | CC(=O)CSC(=O)CCC#N | CC(=O)C[S] + N#CCC[C]=O | 76.8 |
| cyclobutyl | N#CCCC(=O)SCC1CCC1 | N#CCC[C]=O + [S]CC1CCC1 | 76.9 |
| 4-(trifluoromethyl)phenyl | N#CCCC(=O)SCc1ccc(C(F)(F)F)cc1 | N#CCC[C]=O + FC(F)(F)c1ccc(C[S])cc1 | 77.3 |

| substituent | molecule | product | bond dissociation enthalpy (kcal/mol) |
| --- | --- | --- | --- |
| trimethylsilyl | CSC[Si](C)(C)C | [CH3] + C[Si](C)(C)C[S] | 70.4 |
| silyl | CSC[SiH3] | [CH3] + [SiH3]C[S] | 71.2 |
| tert-butyl | CSCC(C)(C)C | [CH3] + CC(C)(C)C[S] | 72.2 |
| dimethylamino | CSCN(C)C | [CH3] + CN(C)C[S] | 72.4 |
| dimethylphosphino | CSCP(C)C | [CH3] + CP(C)C[S] | 72.7 |
| H | CSC (dimethyl sulfide) | [CH3] + C[S] | 72.8 |
| ethyl | CCCSC | CCC[S] + [CH3] | 73.0 |
| methyl | CCSC | CC[S] + [CH3] | 73.2 |
| methoxymethyl | COCCSC | COCC[S] + [CH3] | 73.3 |
| allyl | C=CCCSC | C=CCC[S] + [CH3] | 73.4 |
| fluoromethyl | CSCCF | [CH3] + FCC[S] | 73.4 |
| dihydroxyboryl | CSCB(O)O | [CH3] + OB(O)C[S] | 73.4 |
| cyclopropyl | CSCC1CC1 | [CH3] + [S]CC1CC1 | 73.5 |
| propargyl | C#CCCSC | C#CCC[S] + [CH3] | 73.5 |
| amino | CSCN | [CH3] + NC[S] | 73.6 |
| benzyl | CSCCc1ccccc1 | [CH3] + [S]CCc1ccccc1 | 73.6 |
| hydroxymethyl | CSCCO | [CH3] + OCC[S] | 73.8 |
| cyanomethyl | CSCCC#N | [CH3] + N#CCC[S] | 74.0 |
| 2-hydroxyethyl | CSCCCO | [CH3] + OCCC[S] | 74.0 |
| methylthio | CSCSC | [CH3] + CSC[S] | 74.2 |
| mercapto | CSCS | [CH3] + [S]CS | 74.3 |
| oxiranyl | CSCC1CO1 | [CH3] + [S]CC1CO1 | 74.3 |
| carbamoyl | CSCC(N)=O | [CH3] + NC(=O)C[S] | 74.5 |
| difluoromethyl | CSCC(F)F | [CH3] + FC(F)C[S] | 74.7 |
| isopropenyl | C=C(C)CSC | C=C(C)C[S] + [CH3] | 74.7 |
| 4-methoxyphenyl | COc1ccc(CSC)cc1 | COc1ccc(C[S])cc1 + [CH3] | 74.8 |
| vinyl | C=CCSC | C=CC[S] + [CH3] | 74.8 |
| 2-furyl | CSCc1ccco1 | [CH3] + [S]Cc1ccco1 | 74.9 |
| 4-methylphenyl | CSCc1ccc(C)cc1 | [CH3] + Cc1ccc(C[S])cc1 | 74.9 |
| phenyl | CSCc1ccccc1 | [CH3] + [S]Cc1ccccc1 | 75.0 |
| acetamido | CSCNC(C)=O | [CH3] + CC(=O)NC[S] | 75.2 |
| methoxycarbonyl | COC(=O)CSC | COC(=O)C[S] + [CH3] | 75.2 |
| 4-cyanophenyl | CSCc1ccc(C#N)cc1 | [CH3] + N#Cc1ccc(C[S])cc1 | 75.3 |
| acetyl | CSCC(C)=O | [CH3] + CC(=O)C[S] | 75.3 |
| 4-nitrophenyl | CSCc1ccc([N+](=O)[O-])cc1 | [CH3] + O=[N+]([O-])c1ccc(C[S])cc1 | 75.3 |
| chloro | CSCCl | [CH3] + [S]CCl | 75.4 |
| bromo | CSCBr | [CH3] + [S]CBr | 75.7 |
| 2-thienyl | CSCc1cccs1 | [CH3] + [S]Cc1cccs1 | 75.8 |
| cyano | CSCC#N | [CH3] + N#CC[S] | 76.2 |
| methylsulfonyl | CSCS(C)(=O)=O | [CH3] + CS(=O)(=O)C[S] | 76.6 |

Deprotonation enthalpy

| substituent | molecule | product | deprotonation enthalpy (kcal/mol) |
| --- | --- | --- | --- |
| nitro | CC(C)CCCC[N+](=O)[O-] | CC(C)CCC[CH-][N+](=O)[O-] | 355.4 |
| formyl | CC(C)CCCCC=O | CC(C)CCC[CH-]C=O | 362.0 |
| acetyl | CC(=O)CCCCC(C)C | CC(=O)[CH-]CCCC(C)C | 365.5 |
| methylsulfonyl | CC(C)CCCCS(C)(=O)=O | CC(C)CCC[CH-]S(C)(=O)=O | 367.4 |
| carboxy | CC(C)CCCCC(=O)O | CC(C)CCC[CH-]C(=O)O | 367.6 |
| methoxycarbonyl | COC(=O)CCCCC(C)C | COC(=O)[CH-]CCCC(C)C | 370.2 |
| cyano | CC(C)CCCCC#N | CC(C)CCC[CH-]C#N | 372.7 |
| carbamoyl | CC(C)CCCCC(N)=O | CC(C)CCC[CH-]C(N)=O | 373.0 |